# Calculated conformers (gas phase, atoms numbered as in the SMILES, hydrogens last, from a machine-learned potential, ±0.1 kcal/mol)

## O/N=C\n1cncc1C(F)F

| conformer | shape | relative energy (kcal/mol) |
| --- | --- | --- |
| 1 | H12-O1-N2-C3 -180°; N2-C3-N4-C5 1°; C7-C8-C9-F10 -121° | 0.00 |
| 2 | H12-O1-N2-C3 179°; N2-C3-N4-C5 14°; C7-C8-C9-F10 2° | 1.78 |
| 3 | H12-O1-N2-C3 179°; N2-C3-N4-C5 -139°; C7-C8-C9-F10 -130° | 3.41 |
| 4 | H12-O1-N2-C3 -178°; N2-C3-N4-C5 135°; C7-C8-C9-F10 -73° | 5.13 |

## O/N=C\n1cnnc1O

| conformer | shape | relative energy (kcal/mol) |
| --- | --- | --- |
| 1 | H10-O1-N2-C3 -180°; N2-C3-N4-C5 0°; N7-C8-O9-H13 0° | 0.00 |
| 2 | H10-O1-N2-C3 179°; N2-C3-N4-C5 -151°; N7-C8-O9-H13 153°; hydrogen bond O9-H···O1 1.76 Å | 4.26 |
| 3 | H10-O1-N2-C3 -180°; N2-C3-N4-C5 -127°; N7-C8-O9-H13 0° | 4.85 |

## O/N=C\n1ncc(/C(F)=N/O)n1

| conformer | shape | relative energy (kcal/mol) |
| --- | --- | --- |
| 1 | H13-O1-N2-C3 0°; N2-C3-N4-N5 180°; C6-C7-C8-F9 180°; C8-N10-O11-H16 180°; hydrogen bond O1-H···N12 1.83 Å | 0.00 |
| 2 | H13-O1-N2-C3 0°; N2-C3-N4-N5 0°; C6-C7-C8-F9 179°; C8-N10-O11-H16 180°; hydrogen bond O1-H···N5 1.82 Å | 0.04 |
| 3 | H13-O1-N2-C3 0°; N2-C3-N4-N5 179°; C6-C7-C8-F9 0°; C8-N10-O11-H16 -180°; hydrogen bond O1-H···N12 1.82 Å | 0.82 |
| 4 | H13-O1-N2-C3 0°; N2-C3-N4-N5 0°; C6-C7-C8-F9 0°; C8-N10-O11-H16 180°; hydrogen bond O1-H···N5 1.82 Å | 1.22 |
| 5 | H13-O1-N2-C3 -180°; N2-C3-N4-N5 -179°; C6-C7-C8-F9 179°; C8-N10-O11-H16 180° | 1.89 |

## O/N=C\n1ncc(/C(F)=N\O)n1

| conformer | shape | relative energy (kcal/mol) |
| --- | --- | --- |
| 1 | H13-O1-N2-C3 0°; N2-C3-N4-N5 -179°; C6-C7-C8-F9 180°; C8-N10-O11-H16 180°; hydrogen bond O1-H···N12 1.82 Å | 0.00 |
| 2 | H13-O1-N2-C3 0°; N2-C3-N4-N5 0°; C6-C7-C8-F9 -180°; C8-N10-O11-H16 180°; hydrogen bond O1-H···N5 1.82 Å | 0.06 |
| 3 | H13-O1-N2-C3 0°; N2-C3-N4-N5 -179°; C6-C7-C8-F9 0°; C8-N10-O11-H16 -180°; hydrogen bond O1-H···N12 1.81 Å | 1.29 |
| 4 | H13-O1-N2-C3 180°; N2-C3-N4-N5 180°; C6-C7-C8-F9 180°; C8-N10-O11-H16 -180° | 1.98 |
| 5 | H13-O1-N2-C3 180°; N2-C3-N4-N5 -2°; C6-C7-C8-F9 179°; C8-N10-O11-H16 180° | 2.12 |